# Bond lengths and angles, computed (gas phase, atoms numbered as in the SMILES, hydrogens last)

## C=C[C@H](N/C=C/C(C)C)c1ccc(F)cc1

bond,length (Å)
C1=C2,1.331
C2-C3,1.502
C3-N4,1.461
N4-C5,1.401
C5=C6,1.336
C6-C7,1.503
C7-C8,1.529
C7-C9,1.522
C3-C10,1.516
C10:C11,1.392
C11:C12,1.391
C12:C13,1.382
C13-F14,1.344
C13:C15,1.383
C15:C16,1.390
C16:C10,1.394

angle,value (degrees)
C1-C2-C3,123.7
C2-C3-N4,108.3
C2-C3-C10,110.0
N4-C3-C10,110.8
C3-N4-C5,116.4
N4-C5-C6,125.2
C5-C6-C7,125.5
C6-C7-C8,110.1
C6-C7-C9,113.5
C8-C7-C9,110.4
C3-C10-C11,119.9
C3-C10-C16,121.0
C11-C10-C16,119.1
C10-C11-C12,121.1

## C=C[C@H](N/C=C/C(F)(F)F)C(C)=O

bond,length (Å)
C1=C2,1.329
C2-C3,1.512
C3-N4,1.432
N4-C5,1.364
C5=C6,1.342
C6-C7,1.478
C7-F8,1.346
C7-F9,1.346
C7-F10,1.340
C3-C11,1.532
C11-C12,1.502
C11=O13,1.209

angle,value (degrees)
C1-C2-C3,123.9
C2-C3-N4,114.2
C2-C3-C11,110.2
N4-C3-C11,108.4
C3-N4-C5,121.9
N4-C5-C6,126.0
C5-C6-C7,121.4
C6-C7-F8,111.9
C6-C7-F9,112.1
C6-C7-F10,113.1
F8-C7-F9,105.6
F8-C7-F10,106.9
F9-C7-F10,106.7
C3-C11-C12,117.1

## C=C[C@H](N/C=C\C(F)(F)F)C(N)=O

bond,length (Å)
C1=C2,1.332
C2-C3,1.501
C3-N4,1.442
N4-C5,1.364
C5=C6,1.345
C6-C7,1.478
C7-F8,1.345
C7-F9,1.344
C7-F10,1.344
C3-C11,1.535
C11-N12,1.351
C11=O13,1.214

angle,value (degrees)
C1-C2-C3,123.4
C2-C3-N4,111.7
C2-C3-C11,112.5
N4-C3-C11,106.9
C3-N4-C5,119.6
N4-C5-C6,129.7
C5-C6-C7,126.6
C6-C7-F8,112.0
C6-C7-F9,112.1
C6-C7-F10,113.2
F8-C7-F9,105.8
F8-C7-F10,106.7
F9-C7-F10,106.6
C3-C11-N12,114.8

## C=C[C@H](N/C=C/C(F)(F)F)S(C)(=O)=O

bond,length (Å)
C1=C2,1.330
C2-C3,1.502
C3-N4,1.427
N4-C5,1.369
C5=C6,1.341
C6-C7,1.480
C7-F8,1.343
C7-F9,1.339
C7-F10,1.345
C3-S11,1.825
S11-C12,1.766
S11=O13,1.435
S11=O14,1.434

angle,value (degrees)
C1-C2-C3,123.7
C2-C3-N4,114.1
C2-C3-S11,107.0
N4-C3-S11,109.7
C3-N4-C5,124.7
N4-C5-C6,127.7
C5-C6-C7,121.0
C6-C7-F8,112.0
C6-C7-F9,113.0
C6-C7-F10,111.6
F8-C7-F9,107.0
F8-C7-F10,105.9
F9-C7-F10,106.9
C3-S11-C12,103.9

## C=C[C@H](N/C=C/C(F)(F)F)[N+](=O)[O-]

bond,length (Å)
C1=C2,1.329
C2-C3,1.499
C3-N4,1.404
N4-C5,1.384
C5=C6,1.336
C6-C7,1.484
C7-F8,1.338
C7-F9,1.343
C7-F10,1.340
C3-N11,1.552
N11=O12,1.215
N11-O13,1.220

angle,value (degrees)
C1-C2-C3,123.9
C2-C3-N4,114.1
C2-C3-N11,105.8
N4-C3-N11,111.6
C3-N4-C5,120.4
N4-C5-C6,126.2
C5-C6-C7,121.1
C6-C7-F8,112.9
C6-C7-F9,111.6
C6-C7-F10,111.5
F8-C7-F9,107.0
F8-C7-F10,107.2
F9-C7-F10,106.3
C3-N11-O12,117.7